# Calculated conformers of N#Cc1ccc([C@@H]2O[C@@H]2CO)cc1 (gas phase, atoms numbered as in the SMILES, hydrogens last, machine-learned potential, ±0.4 kJ/mol)

| conformer | shape | ΔE (kJ/mol) |
| --- | --- | --- |
| 1 | C5-C6-C7-O8 -4°; O8-C9-C10-O11 73°; C9-C10-O11-H20 -60° | 0.00 |
| 2 | C5-C6-C7-O8 177°; O8-C9-C10-O11 -158°; C9-C10-O11-H20 71° | 1.96 |
| 3 | C5-C6-C7-O8 174°; O8-C9-C10-O11 -163°; C9-C10-O11-H20 -175° | 3.82 |
| 4 | C5-C6-C7-O8 151°; O8-C9-C10-O11 -35°; C9-C10-O11-H20 44° | 6.94 |